# Computed reaction enthalpies from bond strengths (gas phase, 298.15 K, bond dissociation enthalpies in kcal/mol, from a machine-learned potential, ±0.4 kcal/mol)

N#CCC(=O)F + F → N#CCF + O=CF; broken C-C in N#CCC(=O)F 82.8, F-H in F 136.3; formed C-F in N#CCF 98.7, C-H in O=CF 101.2; ΔH 219.1 - 199.9 = 19.2 kcal/mol